Calculated positions (Å) and forces (eV/Å, ±0.009), a distorted molecule. Atoms in the order of the SMILES, hydrogens last

CS(=O)(=O)/C=C/C=C/C=C/C(F)F:

Energy above the relaxed shape: 0.281 eV

atom x y z Fx Fy Fz
C1 4.678 0.564 0.403 0.011 -0.025 0.026
S2 3.366 1.692 0.752 -0.037 -0.012 0.014
O3 3.752 2.975 0.245 0.004 0.005 0.000
O4 3.000 1.532 2.129 0.016 0.002 -0.028
C5 2.045 1.108 -0.240 0.031 0.031 -0.003
C6 0.942 0.610 0.331 -0.049 -0.021 0.003
C7 -0.222 0.181 -0.413 0.109 0.047 -0.008
C8 -1.322 -0.310 0.187 -0.007 0.004 -0.138
C9 -2.497 -0.742 -0.539 -1.211 -0.621 1.825
C10 -3.598 -1.240 0.139 1.145 0.928 -6.677
C11 -4.780 -1.663 -0.725 0.448 0.120 1.330
F12 -5.063 -2.968 -0.466 -0.106 -0.123 -0.126
F13 -5.876 -0.950 -0.344 -0.135 0.009 -0.122
H14 4.396 -0.430 0.738 -0.002 0.024 -0.006
H15 4.890 0.582 -0.662 -0.001 0.003 -0.013
H16 5.538 0.928 0.962 0.001 -0.006 0.000
H17 2.163 1.249 -1.307 0.007 -0.003 -0.005
H18 0.914 0.536 1.413 0.003 -0.001 -0.009
H19 -0.193 0.270 -1.494 0.001 -0.005 0.013
H20 -1.346 -0.391 1.267 0.004 0.000 0.007
H21 -2.469 -0.656 -1.621 -0.217 -0.095 0.084
H22 -3.663 -1.334 1.129 -0.224 -0.343 3.720
H23 -4.658 -1.549 -1.801 0.210 0.079 0.115

Bond to hydrogen, length, relaxed length, force on H away from its neighbour:
C1–H14 1.086 1.086 -0.023
C1–H15 1.086 1.086 0.013
C1–H16 1.088 1.088 -0.001
C5–H17 1.083 1.083 0.005
C6–H18 1.085 1.085 -0.009
C7–H19 1.085 1.085 -0.013
C8–H20 1.083 1.083 0.007
C9–H21 1.086 1.086 -0.097
C10–H22 0.997 1.082 3.742
C11–H23 1.089 1.089 -0.082